# Computed conformers (gas phase, atoms numbered as in the SMILES, hydrogens last, ±0.4 kJ/mol)

## CC(C)(C)[C@]1([C@@H](O)c2ccccc2)CNCC[C@@H](O)C1

conformer	shape	ΔE (kJ/mol)
1	C1-C2-C5-C6 76°; C2-C5-C6-O7 174°; C5-C6-O7-H31 39°; C5-C6-C8-C9 108°; C17-C18-O19-H45 69°; hydrogen bond O7-H···N15 1.87 Å	0.0
2	C1-C2-C5-C6 -46°; C2-C5-C6-O7 175°; C5-C6-O7-H31 39°; C5-C6-C8-C9 -75°; C17-C18-O19-H45 169°; hydrogen bond O7-H···N15 1.86 Å	1.1
3	C1-C2-C5-C6 -164°; C2-C5-C6-O7 175°; C5-C6-O7-H31 37°; C5-C6-C8-C9 109°; C17-C18-O19-H45 -53°; hydrogen bond O7-H···N15 1.87 Å	1.4
4	C1-C2-C5-C6 77°; C2-C5-C6-O7 179°; C5-C6-O7-H31 43°; C5-C6-C8-C9 -73°; C17-C18-O19-H45 62°; hydrogen bond O7-H···N15 1.83 Å; hydrogen bond O19-H···O7 1.84 Å	6.1
5	C1-C2-C5-C6 73°; C2-C5-C6-O7 80°; C5-C6-O7-H31 179°; C5-C6-C8-C9 93°; C17-C18-O19-H45 67°	13.4

## CS[C@H]1CC[C@H](C(C)(C)C)C1

conformer	shape	ΔE (kJ/mol)
1	C1-S2-C3-C4 68°; C5-C6-C7-C8 64°	0.0
2	C1-S2-C3-C4 -180°; C5-C6-C7-C8 63°	0.4
3	C1-S2-C3-C4 176°; C5-C6-C7-C8 -61°	0.8
4	C1-S2-C3-C4 62°; C5-C6-C7-C8 -58°	0.8
5	C1-S2-C3-C4 -67°; C5-C6-C7-C8 -58°	3.2

## CS[C@H]1CC[C@@H](C(C)(C)C)C1

conformer	shape	ΔE (kJ/mol)
1	C1-S2-C3-C4 72°; C5-C6-C7-C8 -60°	0.0
2	C1-S2-C3-C4 72°; C5-C6-C7-C8 176°	0.1
3	C1-S2-C3-C4 177°; C5-C6-C7-C8 -176°	1.2
4	C1-S2-C3-C4 -56°; C5-C6-C7-C8 57°	3.9
5	C1-S2-C3-C4 -60°; C5-C6-C7-C8 59°	4.3